**Computed reaction enthalpies from bond strengths (isolated molecules, 298.15 K, bond dissociation enthalpies in kcal/mol, ±0.5 kcal/mol)**

O=Cc1nnco1 + water (O) → formic acid (O=CO) + c1nnco1; broken C-C in O=Cc1nnco1 103.1, O-H in water (O) 118.6; formed C-O in formic acid (O=CO) 109.2, C-H in c1nnco1 121.3; ΔH 221.7 - 230.5 = -8.8 kcal/mol

O=Cn1ccnn1 + methane (C) → acetaldehyde (CC=O) + c1c[nH]nn1; broken C-N in O=Cn1ccnn1 95.5, C-H in methane (C) 104.7; formed C-C in acetaldehyde (CC=O) 84.4, N-H in c1c[nH]nn1 108.4; ΔH 200.2 - 192.8 = 7.4 kcal/mol

O=Cn1ncnc1Br + ammonia (N) → NBr + O=Cn1cncn1; broken Br-C in O=Cn1ncnc1Br 82.9, N-H in ammonia (N) 107.2; formed Br-N in NBr 52.1, C-H in O=Cn1cncn1 119.8; ΔH 190.1 - 171.9 = 18.2 kcal/mol